Tautomeric equilibria (calculated, gas phase, 298.15 K, ±2 kJ/mol)

{"tautomer_a": "CC(=O)CCC(O)(O)B(O)O", "tautomer_b": "CC(O)=CCC(O)(O)B(O)O", "delta_h_a_to_b_kj_per_mol": 42, "delta_g_a_to_b_kj_per_mol": 45, "b_at_equilibrium": "<1"}
{"tautomer_a": "CC(=O)CCC(O)(O)B(O)O", "tautomer_b": "C=C(O)CCC(O)(O)B(O)O", "delta_h_a_to_b_kj_per_mol": 68, "delta_g_a_to_b_kj_per_mol": 71, "b_at_equilibrium": "<1"}
{"tautomer_a": "CC(=O)CCC(O)(O)NC(C)=O", "tautomer_b": "C=C(O)CCC(O)(O)N=C(C)O", "delta_h_a_to_b_kj_per_mol": 112, "delta_g_a_to_b_kj_per_mol": 117, "b_at_equilibrium": "<1"}
{"tautomer_a": "CC(=O)CCC(O)(O)NC(C)=O", "tautomer_b": "C=C(O)CCC(O)(O)NC(=C)O", "delta_h_a_to_b_kj_per_mol": 174, "delta_g_a_to_b_kj_per_mol": 179, "b_at_equilibrium": "<1"}
{"tautomer_a": "CC(=O)CCC(O)(O)NC(C)=O", "tautomer_b": "CC(O)=CCC(O)(O)N=C(C)O", "delta_h_a_to_b_kj_per_mol": 99, "delta_g_a_to_b_kj_per_mol": 101, "b_at_equilibrium": "<1"}
{"tautomer_a": "CC(=O)CCC(O)(O)NC(C)=O", "tautomer_b": "C=C(O)NC(O)(O)CCC(C)=O", "delta_h_a_to_b_kj_per_mol": 107, "delta_g_a_to_b_kj_per_mol": 111, "b_at_equilibrium": "<1"}
{"tautomer_a": "CC(=O)NC(C)(O)O", "tautomer_b": "CC(O)=NC(C)(O)O", "delta_h_a_to_b_kj_per_mol": 50, "delta_g_a_to_b_kj_per_mol": 53, "b_at_equilibrium": "<1"}
{"tautomer_a": "CC(=O)NC(C)(O)O", "tautomer_b": "C=C(O)NC(C)(O)O", "delta_h_a_to_b_kj_per_mol": 107, "delta_g_a_to_b_kj_per_mol": 112, "b_at_equilibrium": "<1"}
{"tautomer_a": "CC(=O)NCC(O)(O)C#N", "tautomer_b": "CC(O)=NCC(O)(O)C#N", "delta_h_a_to_b_kj_per_mol": 62, "delta_g_a_to_b_kj_per_mol": 65, "b_at_equilibrium": "<1"}
{"tautomer_a": "CC(=O)NCC(O)(O)C#N", "tautomer_b": "C=C(O)NCC(O)(O)C#N", "delta_h_a_to_b_kj_per_mol": 114, "delta_g_a_to_b_kj_per_mol": 115, "b_at_equilibrium": "<1"}
{"tautomer_a": "CC(=O)NCC(O)(O)CO", "tautomer_b": "CC(O)=NCC(O)(O)CO", "delta_h_a_to_b_kj_per_mol": 59, "delta_g_a_to_b_kj_per_mol": 58, "b_at_equilibrium": "<1"}
{"tautomer_a": "CC(=O)NCC(O)(O)CO", "tautomer_b": "C=C(O)NCC(O)(O)CO", "delta_h_a_to_b_kj_per_mol": 116, "delta_g_a_to_b_kj_per_mol": 117, "b_at_equilibrium": "<1"}
{"tautomer_a": "CC(=O)NCC(O)(O)c1ccco1", "tautomer_b": "C=C(O)NCC(O)(O)c1ccco1", "delta_h_a_to_b_kj_per_mol": 113, "delta_g_a_to_b_kj_per_mol": 116, "b_at_equilibrium": "<1"}
{"tautomer_a": "CC(=O)NCC(O)(O)c1ccco1", "tautomer_b": "CC(O)=NCC(O)(O)c1ccco1", "delta_h_a_to_b_kj_per_mol": 57, "delta_g_a_to_b_kj_per_mol": 60, "b_at_equilibrium": "<1"}
{"tautomer_a": "CC(=O)OC(C)(O)O", "tautomer_b": "C=C(O)OC(C)(O)O", "delta_h_a_to_b_kj_per_mol": 120, "delta_g_a_to_b_kj_per_mol": 122, "b_at_equilibrium": "<1"}
{"tautomer_a": "CC(=O)OCC(O)(O)N(C)C", "tautomer_b": "C=C(O)OCC(O)(O)N(C)C", "delta_h_a_to_b_kj_per_mol": 117, "delta_g_a_to_b_kj_per_mol": 116, "b_at_equilibrium": "<1"}
{"tautomer_a": "CC(=O)OCC(O)(O)OC(F)(F)F", "tautomer_b": "C=C(O)OCC(O)(O)OC(F)(F)F", "delta_h_a_to_b_kj_per_mol": 116, "delta_g_a_to_b_kj_per_mol": 115, "b_at_equilibrium": "<1"}
{"tautomer_a": "CC(C)C(O)(O)CC=O", "tautomer_b": "CC(C)C(O)(O)C=CO", "delta_h_a_to_b_kj_per_mol": 26, "delta_g_a_to_b_kj_per_mol": 26, "b_at_equilibrium": "<1"}
{"tautomer_a": "CC(O)(O)C(N)=O", "tautomer_b": "CC(O)(O)C(=N)O", "delta_h_a_to_b_kj_per_mol": 54, "delta_g_a_to_b_kj_per_mol": 56, "b_at_equilibrium": "<1"}
{"tautomer_a": "CCC(O)(O)CCC(=O)O", "tautomer_b": "CCC(O)(O)CC=C(O)O", "delta_h_a_to_b_kj_per_mol": 87, "delta_g_a_to_b_kj_per_mol": 88, "b_at_equilibrium": "<1"}